## Computed enthalpies of isomers (gas phase, 298.15 K, ±1 kJ/mol)

### C5H7FS2

isomer: enthalpy above the lowest of these (kJ/mol)
- F[C@@]1(S)[C@H]2CCS[C@H]21: 0
- F[C@]1(S)[C@H]2CCS[C@H]21: 0

### C14H14N4S2

- c1ccc(/N=N/c2nc3c(s2)N[C@H]2CCSC[C@H]32)cc1: 16
- c1ccc(/N=N/c2nc3c(s2)N[C@H]2CCSC[C@@H]32)cc1: 0

### C8H17N3O4

- CN[C@]1(O)O[C@@H](NC(C)=O)CC[C@@H]1NO: 14
- CN[C@]1(O)O[C@H](NC(C)=O)CC[C@@H]1NO: 7
- CN[C@]1(O)O[C@H](NC(C)=O)CC[C@H]1NO: 1
- CN[C@]1(O)O[C@@H](NC(C)=O)CC[C@H]1NO: 0